Calculated proton affinities (gas phase, 298.15 K, ±0.5 kcal/mol)

COC(=O)c1nnno1

{"ion_formed": "COC(=O)c1[nH+]nno1", "atom": "N", "proton_affinity_kcal_per_mol": 189.5}
{"ion_formed": "COC(=[OH+])c1nnno1", "atom": "O", "proton_affinity_kcal_per_mol": 180.3}
{"ion_formed": "COC(=O)c1n[nH+]no1", "atom": "N", "proton_affinity_kcal_per_mol": 178.9}
{"ion_formed": "COC(=O)c1nn[nH+]o1", "atom": "N", "proton_affinity_kcal_per_mol": 168.2}
{"ion_formed": "C[OH+]C(=O)c1nnno1", "atom": "O", "proton_affinity_kcal_per_mol": 162.4}

COC(=O)c1nnon1

{"ion_formed": "COC(=[OH+])c1nnon1", "atom": "O", "proton_affinity_kcal_per_mol": 183.4}
{"ion_formed": "COC(=O)c1non[nH+]1", "atom": "N", "proton_affinity_kcal_per_mol": 179.4}
{"ion_formed": "COC(=O)c1nno[nH+]1", "atom": "N", "proton_affinity_kcal_per_mol": 174.3}
{"ion_formed": "COC(=O)c1n[nH+]on1", "atom": "N", "proton_affinity_kcal_per_mol": 165.9}
{"ion_formed": "C[OH+]C(=O)c1nnon1", "atom": "O", "proton_affinity_kcal_per_mol": 163.6}

COC(=O)c1occ2nnccc12

{"ion_formed": "COC(=O)c1occ2n[nH+]ccc12", "atom": "N", "proton_affinity_kcal_per_mol": 220.4}
{"ion_formed": "COC(=O)c1occ2[nH+]nccc12", "atom": "N", "proton_affinity_kcal_per_mol": 215.9}
{"ion_formed": "COC(=[OH+])c1occ2nnccc12", "atom": "O", "proton_affinity_kcal_per_mol": 201.5}
{"ion_formed": "C[OH+]C(=O)c1occ2nnccc12", "atom": "O", "proton_affinity_kcal_per_mol": 179.0}

COC(=O)c1ocnc1F

{"ion_formed": "COC(=O)c1oc[nH+]c1F", "atom": "N", "proton_affinity_kcal_per_mol": 196.5}
{"ion_formed": "COC(=[OH+])c1ocnc1F", "atom": "O", "proton_affinity_kcal_per_mol": 195.5}
{"ion_formed": "C[OH+]C(=O)c1ocnc1F", "atom": "O", "proton_affinity_kcal_per_mol": 173.2}